**Calculated proton affinities (gas phase, 298.15 K, ±2 kJ/mol)**

NCc1csc(O)n1:

ion formed         atom  proton affinity (kJ/mol)
[NH3+]Cc1csc(O)n1  N     928.5
NCc1csc(O)[nH+]1   N     928.4
NCc1csc([OH2+])n1  O     692.6

NCc1nc(C=O)cs1:

ion formed           atom  proton affinity (kJ/mol)
NCc1[nH+]c(C=O)cs1   N     927.4
[NH3+]Cc1nc(C=O)cs1  N     904.4
NCc1nc(C=[OH+])cs1   O     852.5

NCc1nc(CO)cs1:

ion formed          atom  proton affinity (kJ/mol)
NCc1[nH+]c(CO)cs1   N     960.2
[NH3+]Cc1nc(CO)cs1  N     926.0

NCc1nc(Cl)cs1:

ion formed          atom  proton affinity (kJ/mol)
NCc1[nH+]c(Cl)cs1   N     923.1
[NH3+]Cc1nc(Cl)cs1  N     909.5